Reaction energies (computed, gas phase, 298.15 K, ±3 kJ/mol)

reaction	heat of reaction (kJ/mol)	ΔG (kJ/mol)
C=C(C)CC(=O)CCO -> C=CC(=O)CC(=C)C + O	45.2	-3.3
C=C(C)CC(=O)CCO + Cl -> CC(CCl)CC(=O)CCO	-59.2	-12.6
C=C(C)CC(=O)CCO + C=CC=C -> CC1(CC(=O)CCO)CC=CCC1	-158.5	-91.6
C=C(C)CC(=O)CCO + Br -> CC(C)(Br)CC(=O)CCO	-76.5	-27.3
C=C(C)CC(=O)CCO + [H][H] -> CC(C)CC(=O)CCO	-120.3	-83.1
C=C(C)CC(=O)CCO + O -> CC(C)(O)CC(=O)CCO	-61.5	-10.5
C=C(C)CC(=O)CCO + Br -> CC(CBr)CC(=O)CCO	-65.5	-19.5
C=C(C)CC(=O)CCO + C -> C=C(C)C + CC(=O)CCO	7.5	-1.6
C=CC(O)CC(=O)CC1CO1 + CO -> C=CC(O)CC(O)(CC1CO1)OC	-31.8	25.3
C=CC(O)CC(=O)CC1CO1 + CN -> C=CC(O)CC(CC1CO1)=NC + O	2.4	7.8
C=CC(O)CC(=O)CC1CO1 + [H][H] -> CCC(O)CC(=O)CC1CO1	-131.5	-95.5
C=CC(O)CC(=O)CC1CO1 + Cl -> CC(Cl)C(O)CC(=O)CC1CO1	-75.3	-27.5
C=CC(O)CC(=O)CC1CO1 + Br -> CC(Br)C(O)CC(=O)CC1CO1	-83.9	-37.2
C=CC(O)CC(=O)CC1CO1 -> C=CC(=O)CC(=O)CC1CO1 + [H][H]	65.8	28.2
C=CC(O)CC(=O)CC1CO1 + ClCl -> C=CC(O)(Cl)CC(=O)CC1CO1 + Cl	-142.6	-138.3
C=CC(O)CC(=O)CC1CO1 + O -> C=CC(O)CC(=O)CC(O)CO	-99.9	-52.3
C=CC(O)CC(=O)CCc1ccccc1 + ClCl -> C=CC(O)CC(=O)CCc1ccc(Cl)cc1 + Cl	-123.0	-119.7
C=CC(O)CC(=O)CCc1ccccc1 + C=CC=C -> O=C(CCc1ccccc1)CC(O)C1CC=CCC1	-168.1	-103.6
C=CC(O)CC(=O)CCc1ccccc1 + C#N -> C=CC(O)CC(O)(C#N)CCc1ccccc1	-44.9	2.7
C=CC(O)CC(=O)CCc1ccccc1 + CO -> C=CC(O)CC(O)(CCc1ccccc1)OC	-35.7	20.2
C=CC(O)CC(=O)CCc1ccccc1 + BrBr -> O=C(CCc1ccccc1)CC(O)C(Br)CBr	-118.0	-65.8
C=CC(O)CC(=O)CCc1ccccc1 + NO -> C=CC(O)CC(CCc1ccccc1)=NO + O	-36.8	-31.0
C=CC(O)CC(=O)CCc1ccccc1 + C -> C=CC(O)CC(C)=O + CCc1ccccc1	13.9	-1.4
C=CC(O)CC(=O)CCc1ccccc1 + ClCl -> C=CC(O)CC(=O)CCc1ccccc1Cl + Cl	-125.4	-121.5
C=CC(O)CC(=O)COc1ccccc1 + C#N -> C=CC(O)CC(O)(C#N)COc1ccccc1	-42.5	2.1
C=CC(O)CC(=O)COc1ccccc1 + O -> O=C(COc1ccccc1)CC(O)CCO	-50.8	-1.4
C=CC(O)CC(=O)COc1ccccc1 + Br -> CC(Br)C(O)CC(=O)COc1ccccc1	-89.1	-40.6
C=CC(O)CC(=O)COc1ccccc1 + Br -> O=C(COc1ccccc1)CC(O)CCBr	-80.4	-37.5
C=CC(O)CC(=O)COc1ccccc1 + ClCl -> C=CC(O)CC(=O)COc1cccc(Cl)c1 + Cl	-121.4	-118.5
C=CC(O)CC(=O)COc1ccccc1 + C -> C=CC(C)O + CC(=O)COc1ccccc1	9.7	-4.8
C=CC(O)CC(=O)COc1ccccc1 + O[N+](=O)[O-] -> C=CC(O)CC(=O)COc1ccccc1[N+](=O)[O-] + O	-110.2	-104.6
C=CC(O)CC(=O)COc1ccccc1 + C -> C=CC(O)CC(C)=O + COc1ccccc1	5.7	-8.9